# Isomers (computed, gas phase, 298.15 K)

## C17H20N2OS (±0.04 eV)

isomer: enthalpy above the lowest of these (eV)
- O=C(c1cc(CCCC2CCCC2)ccn1)c1ccns1: 0.000
- c1ccc2cc(OC[C@@]34CCS[C@@H]3NCNC4)ccc2c1: 0.128

## C15H13N (±0.011 eV)

- CC#C/C(=C\c1ccc(C#N)cc1)C1CC1: 0.000
- CC#C/C(=C/c1ccc(C#N)cc1)C1CC1: 0.066